**Effects of one substituent (calculated, isolated molecules, 298.15 K, ±3 kJ/mol)**

Bond dissociation enthalpy:

substituent: molecule | product | bond dissociation enthalpy (kJ/mol)
cyclopropyl: CON1CCC(C2CC2)C1 | CON1[CH]CC(C2CC2)C1 + [H] | 389
aminomethyl: CON1CCC(CN)C1 | CON1[CH]CC(CN)C1 + [H] | 390
vinyl: C=CC1CCN(OC)C1 | C=CC1C[CH]N(OC)C1 + [H] | 390
phenyl: CON1CCC(c2ccccc2)C1 | CON1[CH]CC(c2ccccc2)C1 + [H] | 392
ethynyl: C#CC1CCN(OC)C1 | C#CC1C[CH]N(OC)C1 + [H] | 393
hydroxymethyl: CON1CCC(CO)C1 | CON1[CH]CC(CO)C1 + [H] | 396
methoxy: COC1CCN(OC)C1 | COC1C[CH]N(OC)C1 + [H] | 396
trifluoromethyl: CON1CCC(C(F)(F)F)C1 | CON1[CH]CC(C(F)(F)F)C1 + [H] | 398

Proton affinity:

substituent: molecule | product | proton affinity (kJ/mol)
methylsulfonyl: CS(=O)(=O)c1nccc(Cc2ccccc2)n1 | CS(=O)(=O)c1nccc(Cc2ccccc2)[nH+]1 | 919
carboxy: O=C(O)c1nccc(Cc2ccccc2)n1 | O=C(O)c1nccc(Cc2ccccc2)[nH+]1 | 927
formyl: O=Cc1nccc(Cc2ccccc2)n1 | O=Cc1nccc(Cc2ccccc2)[nH+]1 | 933
acetoxy: CC(=O)Oc1nccc(Cc2ccccc2)n1 | CC(=O)Oc1nccc(Cc2ccccc2)[nH+]1 | 945
methylthio: CSc1nccc(Cc2ccccc2)n1 | CSc1nccc(Cc2ccccc2)[nH+]1 | 953
hydroxymethyl: OCc1nccc(Cc2ccccc2)n1 | OCc1nccc(Cc2ccccc2)[nH+]1 | 955
carbamoyl: NC(=O)c1nccc(Cc2ccccc2)n1 | NC(=O)c1nccc(Cc2ccccc2)[nH+]1 | 958
dimethylamino: CN(C)c1nccc(Cc2ccccc2)n1 | CN(C)c1nccc(Cc2ccccc2)[nH+]1 | 982

nitro: O=[N+]([O-])CNS(=O)(=O)c1cccc(Cl)c1 | O=[N+]([O-])CNS(=O)(=[OH+])c1cccc(Cl)c1 | 798
H: CNS(=O)(=O)c1cccc(Cl)c1 | CNS(=O)(=[OH+])c1cccc(Cl)c1 | 816
cyclopropyl: O=S(=O)(NCC1CC1)c1cccc(Cl)c1 | O=S(=[OH+])(NCC1CC1)c1cccc(Cl)c1 | 828
acetoxy: CC(=O)OCNS(=O)(=O)c1cccc(Cl)c1 | CC(=O)OCNS(=O)(=[OH+])c1cccc(Cl)c1 | 833
formyl: O=CCNS(=O)(=O)c1cccc(Cl)c1 | O=CCNS(=O)(=[OH+])c1cccc(Cl)c1 | 840
methylsulfonyl: CS(=O)(=O)CNS(=O)(=O)c1cccc(Cl)c1 | CS(=O)(=O)CNS(=O)(=[OH+])c1cccc(Cl)c1 | 843
acetyl: CC(=O)CNS(=O)(=O)c1cccc(Cl)c1 | CC(=O)CNS(=O)(=[OH+])c1cccc(Cl)c1 | 851
hydroxymethyl: O=S(=O)(NCCO)c1cccc(Cl)c1 | O=S(=[OH+])(NCCO)c1cccc(Cl)c1 | 859